**Computed bonds broken and formed (isolated molecules, 298.15 K, bond dissociation enthalpies in kJ/mol, ±2 kJ/mol)**

COCOC(=N)CCCO + hydrogen chloride, Cl → OCCCCl + COCOC=N
Broken: C-C in COCOC(=N)CCCO 400.0, Cl-H in hydrogen chloride, Cl 431.1
Formed: C-Cl in OCCCCl 359.0, C-H in COCOC=N 415.9
ΔH = 831.1 - 774.9 = 56.2 kJ/mol